## Bonds broken and formed, computed (isolated molecules, 298.15 K, bond dissociation enthalpies in kcal/mol, ±0.6 kcal/mol)

N#Cc1ccc(CC(N)(C#N)C=O)cc1 + hydrogen fluoride (F) → N#Cc1ccc(F)cc1 + CC(N)(C#N)C=O
Broken: C-C in N#Cc1ccc(CC(N)(C#N)C=O)cc1 104.9, F-H in hydrogen fluoride (F) 136.3
Formed: C-F in N#Cc1ccc(F)cc1 126.5, C-H in CC(N)(C#N)C=O 103.1
ΔH = 241.2 - 229.6 = 11.6 kcal/mol

C#CCC(O)(C#N)C1CO1 + hydrogen peroxide (OO) → hydroxymethylacetylene (C#CCO) + N#CC(O)(O)C1CO1
Broken: C-C in C#CCC(O)(C#N)C1CO1 64.9, O-O in hydrogen peroxide (OO) 50.1
Formed: C-O in hydroxymethylacetylene (C#CCO) 80.6, C-O in N#CC(O)(O)C1CO1 86.7
ΔH = 115.0 - 167.3 = -52.3 kcal/mol